# Bond lengths and angles (computed, gas phase, atoms numbered as in the SMILES, hydrogens last)

## CC(C)O[C@@H]1C[C@@H]2CS[C@@]2(N)C1

bond: length (Å)
C1-C2: 1.518
C2-C3: 1.513
C2-O4: 1.428
O4-C5: 1.418
C5-C6: 1.564
C6-C7: 1.516
C7-C8: 1.530
C8-S9: 1.861
S9-C10: 1.860
C10-N11: 1.446
C10-C12: 1.514
C12-C5: 1.576
C10-C7: 1.531
C1-H13: 1.089
C1-H14: 1.090
C1-H15: 1.090
C2-H16: 1.095
C3-H17: 1.090
C3-H18: 1.089
C3-H19: 1.088
C5-H20: 1.093
C6-H21: 1.088
C6-H22: 1.089
C7-H23: 1.093
C8-H24: 1.085
C8-H25: 1.088
N11-H26: 1.010
N11-H27: 1.014
C12-H28: 1.088
C12-H29: 1.088

angle: value (degrees)
C1-C2-C3: 112.1
C1-C2-O4: 110.3
C3-C2-O4: 106.6
C2-O4-C5: 114.4
O4-C5-C6: 107.3
O4-C5-C12: 111.5
C6-C5-C12: 107.9
C5-C6-C7: 100.3
C6-C7-C8: 137.5
C6-C7-C10: 103.0
C8-C7-C10: 95.8
C7-C8-S9: 87.9
C8-S9-C10: 75.2
S9-C10-N11: 107.7

## CC(C)O[C@@H]1CC[C@@H](Cc2nnon2)N1C(=O)[C@@]1(Br)OCN[C@@H]1Cl

bond: length (Å)
C1-C2: 1.518
C2-C3: 1.511
C2-O4: 1.433
O4-C5: 1.402
C5-C6: 1.522
C6-C7: 1.527
C7-C8: 1.530
C8-C9: 1.541
C9-C10: 1.483
C10:N11: 1.385
N11:N12: 1.254
N12:O13: 1.388
O13:N14: 1.357
C8-N15: 1.467
N15-C16: 1.354
C16=O17: 1.220
C16-C18: 1.544
C18-Br19: 1.954
C18-O20: 1.397
O20-C21: 1.425
C21-N22: 1.450
N22-C23: 1.424
C23-Cl24: 1.814
N15-C5: 1.468
C23-C18: 1.542
N14:C10: 1.299
C1-H25: 1.090
C1-H26: 1.090
C1-H27: 1.090
C2-H28: 1.092
C3-H29: 1.089
C3-H30: 1.090
C3-H31: 1.088
C5-H32: 1.090
C6-H33: 1.086
C6-H34: 1.091
C7-H35: 1.089
C7-H36: 1.088
C8-H37: 1.087
C9-H38: 1.091
C9-H39: 1.085
C21-H40: 1.094
C21-H41: 1.086
N22-H42: 1.010
C23-H43: 1.081

angle: value (degrees)
C1-C2-C3: 112.5
C1-C2-O4: 110.3
C3-C2-O4: 106.2
C2-O4-C5: 115.4
O4-C5-C6: 110.6
O4-C5-N15: 109.1
C6-C5-N15: 102.4
C5-C6-C7: 102.6
C6-C7-C8: 102.7
C7-C8-C9: 112.0
C7-C8-N15: 102.4
C9-C8-N15: 110.2
C8-C9-C10: 112.1
C9-C10-N11: 124.2

## CC(C)O[C@@H]1CC[C@@H](Cc2nnon2)N1C(=O)[C@@]1(Br)OCN[C@H]1Cl

bond: length (Å)
C1-C2: 1.511
C2-C3: 1.518
C2-O4: 1.433
O4-C5: 1.402
C5-C6: 1.521
C6-C7: 1.527
C7-C8: 1.531
C8-C9: 1.530
C9-C10: 1.485
C10:N11: 1.387
N11:N12: 1.253
N12:O13: 1.389
O13:N14: 1.359
C8-N15: 1.470
N15-C16: 1.353
C16=O17: 1.218
C16-C18: 1.527
C18-Br19: 2.023
C18-O20: 1.365
O20-C21: 1.462
C21-N22: 1.442
N22-C23: 1.440
C23-Cl24: 1.788
N15-C5: 1.468
C23-C18: 1.534
N14:C10: 1.298
C1-H25: 1.089
C1-H26: 1.090
C1-H27: 1.088
C2-H28: 1.092
C3-H29: 1.090
C3-H30: 1.090
C3-H31: 1.090
C5-H32: 1.090
C6-H33: 1.086
C6-H34: 1.091
C7-H35: 1.088
C7-H36: 1.089
C8-H37: 1.087
C9-H38: 1.092
C9-H39: 1.088
C21-H40: 1.087
C21-H41: 1.086
N22-H42: 1.013
C23-H43: 1.081

angle: value (degrees)
C1-C2-C3: 112.4
C1-C2-O4: 106.2
C3-C2-O4: 110.3
C2-O4-C5: 115.2
O4-C5-C6: 110.4
O4-C5-N15: 109.3
C6-C5-N15: 102.3
C5-C6-C7: 102.4
C6-C7-C8: 102.9
C7-C8-C9: 111.7
C7-C8-N15: 102.3
C9-C8-N15: 110.7
C8-C9-C10: 112.4
C9-C10-N11: 123.0